## Computed isomers (gas phase, 298.15 K, ±0.01 eV)

### C10H19NO

isomer: ΔH relative to the lowest isomer listed (eV)
CC(C)(C)[C@@H]1CNC[C@@H](C=O)C1: 0.000
CC(C)(C)[C@@H]1CNC[C@H](C=O)C1: 0.020

### C8H14N2OS

N#C[C@@H]1C[C@H](S)C[C@H](CCO)N1: 0.000
N#C[C@@H]1C[C@@H](S)C[C@@H](CCO)N1: 0.042
N#C[C@@H]1C[C@@H](S)C[C@H](CCO)N1: 0.045
N#C[C@@H]1C[C@H](S)C[C@@H](CCO)N1: 0.117